Enthalpies of isomers, calculated (gas phase, 298.15 K):

C5H7ClO (±0.7 kJ/mol):

isomer: relative enthalpy (kJ/mol)
- O=CC/C=C/CCl: 0.0
- O=CC/C=C\CCl: 7.7

C11H14OS (±2 kJ/mol):

- CCc1cc(C(C)=O)ccc1SC: 0.0
- CSCCc1cccc(C(C)=O)c1: 10.6
- CSc1cccc(CCC(C)=O)c1: 11.5
- CC(C)(C)c1cc(C=O)ccc1S: 28.6
- CC(=O)Cc1ccc(C2CCC2)s1: 104.5
- C=C(C)c1cccc(C[S@@](C)=O)c1: 116.7
- COCc1cccc(/C=C/SC)c1: 126.3
- C=CCCc1cccc([S@@](C)=O)c1: 145.7
- CSc1cccc(OCC2CC2)c1: 145.8
- CSCOc1cccc(C2CC2)c1: 145.9
- C[S@@](=O)c1cccc(C2CCC2)c1: 161.7
- C[S@@](=O)c1ccc(C2CCC2)cc1: 163.5